# Computed bond strengths (gas phase, 298.15 K, machine-learned potential, ±2 kJ/mol)

## Cc1cccc(C#N)c1

bond	radicals formed	bond dissociation enthalpy (kJ/mol)
C-C	Cc1c[c]ccc1 + [C]#N	560
C-H	Cc1cc[c]c(C#N)c1 + [H]	480
C-H	Cc1[c]c(C#N)ccc1 + [H]	478
C-H	Cc1c[c]cc(C#N)c1 + [H]	474
C-H	Cc1[c]ccc(C#N)c1 + [H]	473
C-C	[CH3] + N#Cc1c[c]ccc1	436
C-H	[CH2]c1cccc(C#N)c1 + [H]	377

## Cc1cccc(CO)c1

bond	radicals formed	bond dissociation enthalpy (kJ/mol)
C-H	Cc1cc[c]c(CO)c1 + [H]	473
C-H	Cc1[c]c(CO)ccc1 + [H]	472
C-H	Cc1[c]ccc(CO)c1 + [H]	471
C-H	Cc1c[c]cc(CO)c1 + [H]	471
O-H	Cc1cccc(C[O])c1 + [H]	440
C-C	[CH3] + OCc1c[c]ccc1	431
C-C	Cc1c[c]ccc1 + [CH2]O	414
C-H	[CH2]c1cccc(CO)c1 + [H]	375
C-H	Cc1cccc([CH]O)c1 + [H]	349
C-O	[CH2]c1cccc(C)c1 + [OH]	340

## Cc1cccc(N)c1

bond	radicals formed	bond dissociation enthalpy (kJ/mol)
C-H	Cc1[c]ccc(N)c1 + [H]	475
C-H	Cc1cc[c]c(N)c1 + [H]	475
C-H	Cc1[c]c(N)ccc1 + [H]	473
C-H	Cc1c[c]cc(N)c1 + [H]	470
C-N	Cc1c[c]ccc1 + [NH2]	434
C-C	[CH3] + Nc1c[c]ccc1	430
N-H	Cc1cccc([NH])c1 + [H]	379
C-H	[CH2]c1cccc(N)c1 + [H]	375